Distorted molecules, calculated positions (Å) and forces (meV/Å, ±9). Atoms in the order of the SMILES, hydrogens last

**Cc1ccc(C/N=C/OC(F)(F)F)cc1**

Energy above the relaxed shape: 1794 meV

Positions:
C1 -2.376 0.028 3.516
C2 -1.800 -0.140 2.123
C3 -1.307 0.993 1.416
C4 -0.782 0.758 0.142
C5 -0.653 -0.525 -0.425
C6 -0.043 -0.734 -1.821
N7 1.135 0.148 -1.971
C8 2.158 -0.411 -2.197
O9 3.441 0.047 -2.360
C10 3.420 1.405 -2.234
F11 4.759 1.791 -2.430
F12 3.138 1.952 -1.014
F13 2.711 1.987 -3.202
C14 -1.078 -1.664 0.388
C15 -1.671 -1.310 1.605
H16 -3.302 0.702 3.491
H17 -1.715 0.663 4.131
H18 -2.562 -0.914 4.044
H19 -1.360 1.990 1.769
H20 -0.432 1.641 -0.445
H21 -0.787 -0.447 -2.513
H22 0.114 -1.776 -1.952
H23 2.312 -1.587 -2.240
H24 -1.057 -2.638 -0.010
H25 -1.897 -2.308 2.172

Forces:
C1 -743 1796 190
C2 -294 5424 2810
C3 -187 -2016 -1212
C4 395 1026 -513
C5 -216 -1831 1146
C6 -233 1575 2083
N7 -4505 2022 586
C8 4471 -7601 -780
O9 -1323 2293 931
C10 3832 2412 -247
F11 -2036 -632 54
F12 -433 -1377 -1764
F13 228 -237 1031
C14 399 4706 -1707
C15 580 -8662 -1102
H16 837 -1321 -91
H17 105 -532 -175
H18 -85 337 -336
H19 -126 625 497
H20 -244 -933 494
H21 -600 536 -1027
H22 771 -959 -229
H23 -597 2155 -75
H24 155 -1049 -101
H25 -153 2244 -462

**O=C(CBr)SCc1ccc(F)cc1**

Energy above the relaxed shape: 1999 meV

Positions:
O1 -0.766 -1.259 -2.115
C2 -1.041 -0.091 -2.352
C3 -2.208 0.396 -3.007
Br4 -3.478 0.819 -1.607
S5 0.187 1.110 -1.983
C6 1.412 0.116 -1.063
C7 1.084 -0.016 0.461
C8 0.389 -1.079 0.911
C9 0.119 -1.294 2.191
C10 0.297 -0.230 3.044
F11 0.029 -0.440 4.412
C12 0.890 0.922 2.779
C13 1.280 0.928 1.365
H14 -2.640 -0.379 -3.733
H15 -2.026 1.305 -3.583
H16 1.545 -0.777 -1.487
H17 2.424 0.735 -1.111
H18 0.154 -1.875 0.196
H19 -0.449 -2.149 2.575
H20 1.139 1.700 3.382
H21 1.803 2.018 1.017

Forces:
O1 -1111 367 -246
C2 3597 -2099 1206
C3 -2577 -140 -2422
Br4 -219 -2 -117
S5 376 664 257
C6 1333 4932 3256
C7 -36 358 -3332
C8 -374 -3842 -2661
C9 -2083 -438 2401
C10 -246 -1478 4545
F11 -217 -98 -1464
C12 903 -1080 -5800
C13 2374 7260 2179
H14 504 990 1381
H15 -15 4 289
H16 361 -3384 -1727
H17 -2129 -1173 -210
H18 -12 263 216
H19 502 261 -331
H20 367 1786 1757
H21 -1300 -3151 821